Effects of one substituent, calculated (gas phase, 298.15 K, machine-learned potential, ±3 kJ/mol)

Bond dissociation enthalpy:

substituent: molecule, product, bond dissociation enthalpy (kJ/mol)
vinyl: C=CC(NC(=O)c1ccccc1)OC, C=C[C](NC(=O)c1ccccc1)OC + [H], 357
carbamoyl: COC(NC(=O)c1ccccc1)C(N)=O, CO[C](NC(=O)c1ccccc1)C(N)=O + [H], 371
mercapto: COC(S)NC(=O)c1ccccc1, CO[C](S)NC(=O)c1ccccc1 + [H], 382
hydroxy: COC(O)NC(=O)c1ccccc1, CO[C](O)NC(=O)c1ccccc1 + [H], 389
acetamido: COC(NC(C)=O)NC(=O)c1ccccc1, CO[C](NC(C)=O)NC(=O)c1ccccc1 + [H], 401
methyl: COC(C)NC(=O)c1ccccc1, CO[C](C)NC(=O)c1ccccc1 + [H], 402
hydroxymethyl: COC(CO)NC(=O)c1ccccc1, CO[C](CO)NC(=O)c1ccccc1 + [H], 404
trifluoromethyl: COC(NC(=O)c1ccccc1)C(F)(F)F, CO[C](NC(=O)c1ccccc1)C(F)(F)F + [H], 413

Hydrogenation of the C=O bond with [H][H]:

nitro: C#Cc1cccc(C(=O)C[N+](=O)[O-])c1, C#Cc1cccc(C(O)C[N+](=O)[O-])c1, -77
methoxy: C#Cc1cccc(C(=O)COC)c1, C#Cc1cccc(C(O)COC)c1, -72
methoxycarbonyl: C#Cc1cccc(C(=O)CC(=O)OC)c1, C#Cc1cccc(C(O)CC(=O)OC)c1, -71
methylsulfonyl: C#Cc1cccc(C(=O)CS(C)(=O)=O)c1, C#Cc1cccc(C(O)CS(C)(=O)=O)c1, -67
methylthio: C#Cc1cccc(C(=O)CSC)c1, C#Cc1cccc(C(O)CSC)c1, -61
acetamido: C#Cc1cccc(C(=O)CNC(C)=O)c1, C#Cc1cccc(C(O)CNC(C)=O)c1, -61
vinyl: C#Cc1cccc(C(=O)CC=C)c1, C#Cc1cccc(C(O)CC=C)c1, -60
methyl: C#Cc1cccc(C(=O)CC)c1, C#Cc1cccc(C(O)CC)c1, -53

Hydrolysis of the C(=O)-N bond with O:

substituent: molecule, product, reaction enthalpy (kJ/mol)
chloro: COC(=O)C(Cl)NC(=O)c1ccccc1, COC(=O)C(N)Cl + O=C(O)c1ccccc1, 5
nitro: COC(=O)C(NC(=O)c1ccccc1)[N+](=O)[O-], COC(=O)C(N)[N+](=O)[O-] + O=C(O)c1ccccc1, 6
trifluoromethyl: COC(=O)C(NC(=O)c1ccccc1)C(F)(F)F, COC(=O)C(N)C(F)(F)F + O=C(O)c1ccccc1, 14
mercapto: COC(=O)C(S)NC(=O)c1ccccc1, COC(=O)C(N)S + O=C(O)c1ccccc1, 16
H: COC(=O)CNC(=O)c1ccccc1, COC(=O)CN + O=C(O)c1ccccc1, 22
acetyl: COC(=O)C(NC(=O)c1ccccc1)C(C)=O, COC(=O)C(N)C(C)=O + O=C(O)c1ccccc1, 24
carboxy: COC(=O)C(NC(=O)c1ccccc1)C(=O)O, COC(=O)C(N)C(=O)O + O=C(O)c1ccccc1, 25
aminomethyl: COC(=O)C(CN)NC(=O)c1ccccc1, COC(=O)C(N)CN + O=C(O)c1ccccc1, 26